Bond strengths of COCC1=CC1C(C)C, computed (isolated molecules, 298.15 K, ±0.02 eV)

bond: radicals formed | bond dissociation enthalpy (eV)
C-O: methoxy radical (C[O]) + [CH2]C1=CC1C(C)C | 2.962
C-H: CO[CH]C1=CC1C(C)C + hydrogen atom ([H]) | 3.463
C-O: methyl radical ([CH3]) + CC(C)C1C=C1C[O] | 3.643
C-C: C[CH]C1C=C1COC + methyl radical ([CH3]) | 3.672
C-C: COCC1=C[CH]1 + isopropyl radical (C[CH]C) | 3.818
C-H: COCC1=CC1[C](C)C + hydrogen atom ([H]) | 4.056
C-C: [CH2]OC + CC(C)C1[C]=C1 | 4.137
C-H: [CH2]OCC1=CC1C(C)C + hydrogen atom ([H]) | 4.176
C-H: COCC1=C[C]1C(C)C + hydrogen atom ([H]) | 4.271
C-H: [CH2]C(C)C1C=C1COC + hydrogen atom ([H]) | 4.429
C-H: COCC1=[C]C1C(C)C + hydrogen atom ([H]) | 4.620